# Conformers of CCO[C@H]1CC[C@@H]2CSCCC[C@@H]21, calculated (gas phase, atoms numbered as in the SMILES, hydrogens last, from a machine-learned potential, ±0.1 kcal/mol)

conformer,shape,energy above the lowest (kcal/mol)
1,C1-C2-O3-C4 174°; C2-O3-C4-C5 72°,0.00
2,C1-C2-O3-C4 -176°; C2-O3-C4-C5 170°,0.48
3,C1-C2-O3-C4 179°; C2-O3-C4-C5 167°,0.55
4,C1-C2-O3-C4 178°; C2-O3-C4-C5 75°,0.96
5,C1-C2-O3-C4 82°; C2-O3-C4-C5 78°,1.31